# Proton affinities, calculated (isolated molecules, 298.15 K, ±0.02 eV)

## Nc1ncc(Br)cn1

{"ion_formed": "Nc1ncc(Br)c[nH+]1", "atom": "N", "proton_affinity_ev": 9.284}
{"ion_formed": "[NH3+]c1ncc(Br)cn1", "atom": "N", "proton_affinity_ev": 8.696}

## C=CCc1cc(Cc2ccccc2)[nH]n1

{"ion_formed": "C=CCc1cc(Cc2ccccc2)[nH][nH+]1", "atom": "N", "proton_affinity_ev": 9.932}